**Vibrations, calculated (isolated molecules, harmonic)**

**FC(F)(F)O/N=C\c1ccccc1, C8H6F3NO**

Frequencies (harmonic, cm-1): 20, 37, 95, 107, 183, 211, 257, 404, 411, 434, 442, 499, 582, 587, 626, 631, 658, 701, 764, 773, 829, 859, 926, 931, 958, 986, 995, 1014, 1017, 1053, 1116, 1178, 1212, 1217, 1251, 1257, 1293, 1331, 1361, 1386, 1484, 1531, 1626, 1649, 1690, 3164, 3180, 3190, 3202, 3212, 3266
Zero-point energy: 82.6 kcal/mol
Entropy at 298.15 K (vibrations below 60 cm^-1 counted as 60): 433.2 J/(mol K)
Rotational constants (GHz): 2.145, 0.373, 0.336

**CC(=O)c1cccc(NCF)c1, C9H10FNO**

Frequencies (harmonic, cm-1): 42, 51, 94, 151, 168, 173, 212, 293, 323, 399, 422, 449, 485, 515, 560, 594, 623, 642, 700, 721, 794, 872, 903, 915, 960, 987, 989, 1013, 1047, 1090, 1098, 1134, 1190, 1195, 1262, 1297, 1316, 1346, 1354, 1394, 1424, 1458, 1478, 1488, 1525, 1529, 1557, 1639, 1658, 1745, 3048, 3089, 3120, 3153, 3167, 3187, 3191, 3210, 3217, 3632
Zero-point energy: 110.5 kcal/mol
Entropy at 298.15 K (vibrations below 60 cm^-1 counted as 60): 439.5 J/(mol K)
Rotational constants (GHz): 2.254, 0.468, 0.401

**CS(=O)(=O)CC=S, C3H6O2S2**

Frequencies (harmonic, cm-1): 58, 70, 191, 206, 254, 312, 347, 418, 465, 508, 678, 761, 819, 912, 963, 978, 1008, 1148, 1162, 1185, 1241, 1355, 1380, 1397, 1443, 1461, 1461, 3057, 3065, 3126, 3144, 3171, 3180
Zero-point energy: 58.5 kcal/mol
Entropy at 298.15 K (vibrations below 60 cm^-1 counted as 60): 378.1 J/(mol K)
Rotational constants (GHz): 3.991, 1.019, 0.990

**CN(C)CNC(=O)[C@H](N)Br, C5H12BrN3O**

Frequencies (harmonic, cm-1): 34, 50, 75, 88, 157, 217, 244, 252, 271, 309, 326, 357, 388, 432, 445, 514, 528, 584, 692, 744, 773, 868, 905, 1049, 1070, 1076, 1101, 1118, 1126, 1195, 1203, 1242, 1252, 1304, 1314, 1332, 1421, 1446, 1446, 1476, 1494, 1499, 1510, 1513, 1520, 1569, 1632, 1769, 2953, 2965, 3008, 3080, 3086, 3092, 3128, 3139, 3150, 3534, 3618, 3656
Zero-point energy: 116.3 kcal/mol
Entropy at 298.15 K (vibrations below 60 cm^-1 counted as 60): 458.1 J/(mol K)
Rotational constants (GHz): 1.539, 0.509, 0.422